**Bond dissociation enthalpies (calculated, gas phase, 298.15 K, from a machine-learned potential, ±1.9 kJ/mol)**

CC(C)C1NC1C(F)F

bond: radicals formed; bond dissociation enthalpy (kJ/mol)
- C-C: [CH3] (methyl radical) + C[CH]C1NC1C(F)F; 362
- C-C: C[CH]C (isopropyl radical) + FC(F)C1[CH]N1; 398
- C-H: C[C](C)C1NC1C(F)F + [H] (hydrogen atom); 399
- N-H: CC(C)C1[N]C1C(F)F + [H] (hydrogen atom); 402
- C-H: CC(C)C1NC1[C](F)F + [H] (hydrogen atom); 419
- C-C: CC(C)C1[CH]N1 + F[CH]F; 421
- C-H: [CH2]C(C)C1NC1C(F)F + [H] (hydrogen atom); 427
- C-H: CC(C)[C]1NC1C(F)F + [H] (hydrogen atom); 434
- C-H: CC(C)C1N[C]1C(F)F + [H] (hydrogen atom); 439
- C-F: CC(C)C1NC1[CH]F + [F] (fluorine atom); 493

CC(C)C1NC1CN

- C-N: [CH2]C1NC1C(C)C + [NH2] (amino radical); 350
- C-C: [CH3] (methyl radical) + C[CH]C1NC1CN; 360
- C-C: CC(C)C1[CH]N1 + [CH2]N; 374
- C-H: CC(C)C1NC1[CH]N + [H] (hydrogen atom); 380
- C-C: C[CH]C (isopropyl radical) + NCC1[CH]N1; 396
- N-H: CC(C)C1[N]C1CN + [H] (hydrogen atom); 397
- C-H: C[C](C)C1NC1CN + [H] (hydrogen atom); 403
- N-H: CC(C)C1NC1C[NH] + [H] (hydrogen atom); 419
- C-H: [CH2]C(C)C1NC1CN + [H] (hydrogen atom); 425
- C-H: CC(C)[C]1NC1CN + [H] (hydrogen atom); 430
- C-H: CC(C)C1N[C]1CN + [H] (hydrogen atom); 437

CC1NC1CC(=O)O

- C-C: [CH2]C1NC1C + O=[C]O; 377
- C-H: CC1NC1[CH]C(=O)O + [H] (hydrogen atom); 379
- C-C: CC1[CH]N1 + [CH2]C(=O)O; 390
- N-H: CC1[N]C1CC(=O)O + [H] (hydrogen atom); 403
- C-C: [CH3] (methyl radical) + O=C(O)CC1[CH]N1; 405
- C-H: [CH2]C1NC1CC(=O)O + [H] (hydrogen atom); 415
- C-H: CC1N[C]1CC(=O)O + [H] (hydrogen atom); 433
- C-H: C[C]1NC1CC(=O)O + [H] (hydrogen atom); 437
- C-O: CC1NC1C[C]=O + [OH] (hydroxyl radical); 461
- O-H: CC1NC1CC([O])=O + [H] (hydrogen atom); 462

CCC1NC1C(N)=O

- C-C: [CH3] (methyl radical) + [CH2]C1NC1C(N)=O; 364
- C-C: CCC1[CH]N1 + N[C]=O; 402
- C-H: C[CH]C1NC1C(N)=O + [H] (hydrogen atom); 405
- N-H: CCC1[N]C1C(N)=O + [H] (hydrogen atom); 406
- C-C: [CH2]C (ethyl radical) + NC(=O)C1[CH]N1; 406
- C-N: CCC1NC1[C]=O + [NH2] (amino radical); 421
- C-H: [CH2]CC1NC1C(N)=O + [H] (hydrogen atom); 426
- C-H: CC[C]1NC1C(N)=O + [H] (hydrogen atom); 433
- C-H: CCC1N[C]1C(N)=O + [H] (hydrogen atom); 435
- N-H: CCC1NC1C([NH])=O + [H] (hydrogen atom); 472